Conformers of C[Si](C)(C)N(N)[C@@H]1OCC[C@H]2CSCC[C@H]21 (computed, isolated molecules, atoms numbered as in the SMILES, hydrogens last, ±0.4 kJ/mol)

| conformer | shape | relative energy (kJ/mol) |
| --- | --- | --- |
| 1 | C1-Si2-N5-N6 55°; Si2-N5-N6-H26 -72°; Si2-N5-C7-O8 -55°; N5 on C7 axial; C12 on C11 equatorial; C15 on C16 axial; C10 on C11 axial; C7 on C16 equatorial | 0.0 |
| 2 | C1-Si2-N5-N6 65°; Si2-N5-N6-H26 104°; Si2-N5-C7-O8 -81° | 1.6 |
| 3 | C1-Si2-N5-N6 -55°; Si2-N5-N6-H26 49°; Si2-N5-C7-O8 -68° | 3.1 |
| 4 | C1-Si2-N5-N6 158°; Si2-N5-N6-H26 163°; Si2-N5-C7-O8 177°; N5 on C7 axial; C12 on C11 equatorial; C15 on C16 axial; C10 on C11 axial; C7 on C16 equatorial; hydrogen bond N6-H···O8 2.14 Å | 5.9 |